## Calculated conformers of CC(C)CC[C@H](Cl)C1CC1 (gas phase, atoms numbered as in the SMILES, hydrogens last, ±0.4 kJ/mol)

| conformer | shape | energy above the lowest (kJ/mol) |
| --- | --- | --- |
| 1 | C1-C2-C4-C5 -57°; C2-C4-C5-C6 -54°; C4-C5-C6-Cl7 -58°; C5-C6-C8-C9 -87° | 0.00 |
| 2 | C1-C2-C4-C5 63°; C2-C4-C5-C6 178°; C4-C5-C6-Cl7 -64°; C5-C6-C8-C9 -86° | 1.08 |
| 3 | C1-C2-C4-C5 -173°; C2-C4-C5-C6 173°; C4-C5-C6-Cl7 -174°; C5-C6-C8-C9 -163° | 2.32 |
| 4 | C1-C2-C4-C5 -180°; C2-C4-C5-C6 63°; C4-C5-C6-Cl7 -173°; C5-C6-C8-C9 -94° | 3.23 |
| 5 | C1-C2-C4-C5 63°; C2-C4-C5-C6 -177°; C4-C5-C6-Cl7 -63°; C5-C6-C8-C9 -155° | 4.23 |